Geometry, calculated (gas phase, Å, at the energy minimum)

21
C6H10O3S2
H 2.57 1.64 -1.90
H 2.02 0.57 -0.57
O -1.15 -0.28 2.60
C -0.15 -0.37 3.62
O -0.65 0.60 -1.42
C -0.68 -0.38 1.35
H -2.29 0.68 0.48
S -1.69 -1.77 -1.98
H -0.66 0.19 -3.45
C 0.01 0.60 -2.70
H -0.68 -0.26 4.56
S 1.51 -0.37 -2.72
O 0.48 -0.53 1.08
H 0.35 -1.33 3.58
H -2.55 -1.06 0.61
H 0.22 1.65 -2.88
C -1.35 -0.47 -1.06
H 3.46 0.15 -1.51
C 2.47 0.61 -1.56
H 0.58 0.43 3.50
C -1.82 -0.30 0.36
SMILES: COC(=O)CC(=S)OCSC

21
C7H9NO3S
O -0.58 1.08 1.13
C 2.55 -0.59 1.00
O -1.41 -0.53 -0.73
H 2.15 1.15 2.18
C -1.64 -1.44 -1.82
N 1.28 -2.53 -0.22
H -1.31 2.57 -0.12
H -2.48 1.69 0.91
H 0.96 -0.14 2.39
C 1.85 -1.68 0.31
H -1.10 -2.34 -1.56
S 1.17 1.69 -0.75
H 3.21 -1.02 1.75
C 0.67 1.07 0.67
H -2.70 -1.62 -1.93
C -1.92 0.68 -0.88
O -2.60 1.04 -1.80
H 3.16 -0.06 0.26
C 1.58 0.38 1.66
C -1.59 1.60 0.28
H -1.25 -1.01 -2.74
SMILES: COC(=O)COC(=S)CCC#N

24
C7H12O4S
S -2.56 0.28 0.25
C 0.48 1.68 0.28
H 0.23 -3.50 0.35
H 2.19 3.01 -1.17
H 1.54 -1.12 -1.58
H -0.57 -2.92 -1.82
H -2.13 -2.50 0.54
C 0.03 -2.44 0.21
H -1.16 -2.41 2.01
C -1.24 -2.06 0.98
O -0.39 -0.03 1.72
O 1.21 -1.97 -1.87
O 0.91 0.86 -0.49
H -0.66 -1.20 -1.43
H 0.87 -1.88 0.62
O 0.55 3.00 0.11
H -1.10 1.92 1.71
C -1.40 -0.57 1.01
C 1.18 3.41 -1.11
H 0.51 1.62 2.41
H 1.19 4.49 -1.08
H 0.60 3.05 -1.96
C -0.18 1.36 1.61
C -0.07 -2.11 -1.28
SMILES: COC(=O)COC(=S)CCCO

18
C5H8O4S
S -0.59 -2.06 0.49
O -0.97 -3.18 -2.27
H -1.35 -3.28 -1.38
O 0.99 -0.52 -0.95
H -0.70 -1.20 -2.78
H 2.20 0.77 -0.00
H -1.51 2.14 2.33
C 0.19 1.15 0.59
H -0.65 3.45 1.49
C -0.20 -2.02 -2.25
C 0.10 -1.50 -0.87
H 0.75 -2.21 -2.75
O 0.45 1.71 1.77
O -0.77 1.38 -0.09
H 1.50 -0.48 1.06
C 1.31 0.20 0.23
H -0.20 3.02 3.16
C -0.55 2.64 2.21
SMILES: COC(=O)COC(=S)CO

21
C6H7F3O4S
H 2.60 -2.38 2.49
H 1.64 -2.78 3.94
H 2.33 -1.15 3.74
H -1.10 -1.28 0.84
H 1.12 1.53 -2.03
H -1.18 0.17 1.86
C -0.04 0.01 -1.13
O -0.78 2.18 -2.02
F -2.75 3.02 -2.30
C 0.13 1.09 -2.17
O -0.48 0.52 0.01
C 1.90 -2.01 3.23
C -0.59 -0.36 1.12
F -2.58 0.87 -2.16
F -1.90 1.89 -3.92
C -1.98 1.99 -2.59
C 0.77 -0.68 1.69
O 1.79 -0.12 1.39
O 0.66 -1.64 2.60
S 0.36 -1.54 -1.43
H 0.07 0.66 -3.16
SMILES: COC(=O)COC(=S)COC(F)(F)F

31
C12H14O4S
C 2.29 -0.71 -0.32
H 3.21 0.09 3.47
H 1.04 -0.18 2.80
H 3.18 -0.50 -0.90
C 2.23 -0.25 1.00
H -3.88 0.19 -2.00
H 0.60 2.11 -0.43
C 0.06 -1.25 1.23
O -1.25 1.37 -0.71
H -0.82 -1.45 1.83
S -1.78 -1.13 -3.04
H -0.74 -3.20 -1.39
H -0.14 2.57 -1.99
O 3.31 0.45 1.43
H -0.68 3.36 -0.50
O -2.69 -0.78 -0.59
H 2.45 1.61 2.92
H -1.68 -2.89 0.08
C 1.24 -1.44 -0.85
C 3.28 0.92 2.76
C -1.07 -2.44 -0.70
O -2.79 2.56 -1.84
C -1.90 -1.43 -1.45
C -2.44 1.56 -1.27
H 4.22 1.44 2.92
H -4.09 0.64 -0.29
C 0.10 -1.72 -0.08
C -0.30 2.43 -0.92
C -3.37 0.38 -1.06
H 1.28 -1.78 -1.87
C 1.11 -0.53 1.78
SMILES: COC(=O)COC(=S)Cc1ccc(OC)cc1